**Calculated bond dissociation enthalpies (isolated molecules, 298.15 K, ±2 kJ/mol)**

CC(=O)Nc1ccnc(CN)c1:

| bond | radicals formed | bond dissociation enthalpy (kJ/mol) |
| --- | --- | --- |
| C-N | [CH2]c1cc(NC(C)=O)ccn1 + [NH2] (amino radical) | 316.2 |
| C-H | CC(=O)Nc1ccnc([CH]N)c1 + [H] (hydrogen atom) | 335.3 |
| C-N | C[C]=O (acetyl radical) + [NH]c1ccnc(CN)c1 | 362.9 |
| C-C | [CH3] (methyl radical) + NCc1cc(N[C]=O)ccn1 | 369.2 |
| C-C | CC(=O)Nc1c[c]ncc1 + [CH2]N | 388.4 |
| C-H | [CH2]C(=O)Nc1ccnc(CN)c1 + [H] (hydrogen atom) | 410.7 |
| N-H | CC(=O)Nc1ccnc(C[NH])c1 + [H] (hydrogen atom) | 419.0 |
| N-H | CC(=O)[N]c1ccnc(CN)c1 + [H] (hydrogen atom) | 421.7 |
| C-H | CC(=O)Nc1c[c]nc(CN)c1 + [H] (hydrogen atom) | 450.1 |
| C-N | CC([NH])=O + NCc1c[c]ccn1 | 461.8 |
| C-H | CC(=O)Nc1[c]c(CN)ncc1 + [H] (hydrogen atom) | 473.4 |
| C-H | CC(=O)Nc1[c]cnc(CN)c1 + [H] (hydrogen atom) | 477.1 |

CC(=O)Nc1ccnc(Cl)c1:

| bond | radicals formed | bond dissociation enthalpy (kJ/mol) |
| --- | --- | --- |
| C-N | C[C]=O (acetyl radical) + [NH]c1ccnc(Cl)c1 | 365.6 |
| C-C | [CH3] (methyl radical) + O=[C]Nc1ccnc(Cl)c1 | 372.0 |
| C-Cl | CC(=O)Nc1c[c]ncc1 + [Cl] (chlorine atom) | 389.5 |
| C-H | [CH2]C(=O)Nc1ccnc(Cl)c1 + [H] (hydrogen atom) | 410.3 |
| N-H | CC(=O)[N]c1ccnc(Cl)c1 + [H] (hydrogen atom) | 425.3 |
| C-H | CC(=O)Nc1c[c]nc(Cl)c1 + [H] (hydrogen atom) | 454.4 |
| C-N | CC([NH])=O + Clc1c[c]ccn1 | 463.6 |
| C-H | CC(=O)Nc1[c]cnc(Cl)c1 + [H] (hydrogen atom) | 479.5 |
| C-H | CC(=O)Nc1[c]c(Cl)ncc1 + [H] (hydrogen atom) | 479.8 |

CC(=O)Nc1ccnc(F)c1:

| bond | radicals formed | bond dissociation enthalpy (kJ/mol) |
| --- | --- | --- |
| C-N | C[C]=O (acetyl radical) + [NH]c1ccnc(F)c1 | 366.6 |
| C-C | [CH3] (methyl radical) + O=[C]Nc1ccnc(F)c1 | 372.1 |
| C-H | [CH2]C(=O)Nc1ccnc(F)c1 + [H] (hydrogen atom) | 410.3 |
| N-H | CC(=O)[N]c1ccnc(F)c1 + [H] (hydrogen atom) | 426.4 |
| C-H | CC(=O)Nc1c[c]nc(F)c1 + [H] (hydrogen atom) | 455.5 |
| C-N | CC([NH])=O + Fc1c[c]ccn1 | 465.1 |
| C-H | CC(=O)Nc1[c]cnc(F)c1 + [H] (hydrogen atom) | 480.8 |
| C-H | CC(=O)Nc1[c]c(F)ncc1 + [H] (hydrogen atom) | 483.4 |
| C-F | CC(=O)Nc1c[c]ncc1 + [F] (fluorine atom) | 529.8 |